## Conformers, computed (gas phase, atoms numbered as in the SMILES, hydrogens last, ±0.4 kJ/mol)

### O=C(OCCCO)OCC1CCC1

conformer: shape | relative energy (kJ/mol)
1: O1-C2-O3-C4 1°; C2-O3-C4-C5 -96°; O3-C4-C5-C6 65°; C4-C5-C6-O7 60°; C5-C6-O7-H20 -79°; hydrogen bond O7-H···O1 1.99 Å | 0.00
2: O1-C2-O3-C4 -7°; C2-O3-C4-C5 -84°; O3-C4-C5-C6 -59°; C4-C5-C6-O7 73°; C5-C6-O7-H20 -58° | 12.49
3: O1-C2-O3-C4 1°; C2-O3-C4-C5 179°; O3-C4-C5-C6 -58°; C4-C5-C6-O7 78°; C5-C6-O7-H20 -51° | 12.51
4: O1-C2-O3-C4 1°; C2-O3-C4-C5 176°; O3-C4-C5-C6 -65°; C4-C5-C6-O7 -62°; C5-C6-O7-H20 174° | 12.79
5: O1-C2-O3-C4 1°; C2-O3-C4-C5 179°; O3-C4-C5-C6 59°; C4-C5-C6-O7 60°; C5-C6-O7-H20 -85° | 15.17

### O=C(O)CS(=O)(=O)NCCO

1: O1-C2-O3-H12 -1°; O1-C2-C4-S5 53°; C2-C4-S5-O6 -179°; C4-S5-N8-C9 -51°; S5-N8-C9-C10 -58°; hydrogen bond O11-H···O6 1.96 Å | 0.00
2: O1-C2-O3-H12 3°; O1-C2-C4-S5 -83°; C2-C4-S5-O6 -27°; C4-S5-N8-C9 -72°; S5-N8-C9-C10 117°; hydrogen bond O11-H···O1 1.90 Å | 0.41
3: O1-C2-O3-H12 -2°; O1-C2-C4-S5 121°; C2-C4-S5-O6 -42°; C4-S5-N8-C9 68°; S5-N8-C9-C10 166° | 7.04
4: O1-C2-O3-H12 1°; O1-C2-C4-S5 -67°; C2-C4-S5-O6 -47°; C4-S5-N8-C9 -98°; S5-N8-C9-C10 143° | 7.35
5: O1-C2-O3-H12 173°; O1-C2-C4-S5 -138°; C2-C4-S5-O6 -53°; C4-S5-N8-C9 91°; S5-N8-C9-C10 -176°; hydrogen bond O3-H···O6 1.87 Å | 8.38